Computed bond lengths and angles of C=CO[C@@H](C)/C=C\C(=O)O (gas phase, atoms numbered as in the SMILES, hydrogens last):

bond	length (Å)
C1=C2	1.334
C2-O3	1.355
O3-C4	1.431
C4-C5	1.522
C4-C6	1.497
C6=C7	1.337
C7-C8	1.473
C8=O9	1.208
C8-O10	1.350

angle	value (degrees)
C1-C2-O3	128.7
C2-O3-C4	117.0
O3-C4-C5	110.7
O3-C4-C6	104.8
C5-C4-C6	111.0
C4-C6-C7	127.3
C6-C7-C8	123.5
C7-C8-O9	126.6
C7-C8-O10	111.2
O9-C8-O10	122.3